## Enthalpies of isomers, calculated (isolated molecules, 298.15 K)

### C10H15NO3 (±1 kJ/mol)

isomer: relative enthalpy (kJ/mol)
C=C[C@H](OC/C=C\CC(C)=O)C(N)=O: 0
C=C[C@H](OC/C=C/CC(C)=O)C(N)=O: 1

### C10H18ClNO2 (±1 kJ/mol)

CO[C@H]1CC[C@H](Cl)C[C@H](NC(C)=O)C1: 0
CO[C@H]1CC[C@@H](Cl)C[C@@H](NC(C)=O)C1: 5
CO[C@H]1CC[C@H](Cl)C[C@@H](NC(C)=O)C1: 9
CO[C@H]1CC[C@@H](Cl)C[C@H](NC(C)=O)C1: 10

### C4H12N2OSi (±1.5 kJ/mol)

NC[C@H](C[SiH3])C(N)=O: 0
NCCNC(=O)C[SiH3]: 15
CC(=O)NC[C@H](N)[SiH3]: 29
CO/C(C[SiH3])=N/CN: 110
CO/C(CN)=N/C[SiH3]: 141
CN(C)/C(C[SiH3])=N/O: 227

### C6H10N2O5 (±2 kJ/mol)

CC(=O)NCNC(=O)OCC(=O)O: 0
CC(=O)OCOC(=O)[C@H](N)C(N)=O: 53
NC(=O)C[C@H](CC[N+](=O)[O-])C(=O)O: 277

### C6H3N5O3 (±3 kJ/mol)

O=C(Oc1cnncn1)c1ncno1: 0
O=C(Oc1ncno1)c1ccnnn1: 71

### C7H11FO2 (±1.9 kJ/mol)

CC(C)/C=C/C(=O)OCF: 0
O=C(/C=C/CF)CCCO: 67
O=C(/C=C\CCO)CCF: 68
O=C[C@H](/C=C/CF)CCO: 102
C=CO[C@H](/C=C/CF)CO: 160
C=CO[C@H](F)/C=C/COC: 185

### C6H13NO (±0.8 kJ/mol)

COCN[C@H]1C[C@@H]1C: 0
COCN[C@H]1C[C@H]1C: 3

### C7H12BrNS (±0.8 kJ/mol)

C[C@H]1S[C@H]2N[C@H]2CC[C@@H]1Br: 0
C[C@H]1S[C@H]2N[C@H]2CC[C@H]1Br: 5
C[C@H]1S[C@H]2N[C@@H]2CC[C@H]1Br: 60
C[C@H]1S[C@@H]2N[C@H]2CC[C@@H]1Br: 64